**Computed bonds broken and formed (gas phase, 298.15 K, bond dissociation enthalpies in kJ/mol, from a machine-learned potential, ±3 kJ/mol)**

COCC=Cc1cccc(C2CC2)c1 + chlorine, ClCl → hydrogen chloride, Cl + COCC=Cc1cc(C2CC2)ccc1Cl
Broken: H-C in COCC=Cc1cccc(C2CC2)c1 474, Cl-Cl in chlorine, ClCl 242
Formed: H-Cl in hydrogen chloride, Cl 431, C-Cl in COCC=Cc1cc(C2CC2)ccc1Cl 403
ΔH = 716 - 834 = -118 kJ/mol